Calculated positions (Å), a relaxed molecule. Atoms in the order of the SMILES, hydrogens last

19
C7H10NP
C 1.705 -1.077 1.386
P -0.046 -1.434 0.951
C 0.228 -2.362 -0.612
C -0.542 0.194 0.275
C 0.170 0.893 -0.702
C -0.303 2.121 -1.136
C -1.478 2.617 -0.579
N -2.180 1.973 0.354
C -1.707 0.790 0.759
H 2.266 -0.655 0.553
H 2.185 -2.006 1.697
H 1.734 -0.383 2.224
H 0.650 -3.337 -0.372
H 0.904 -1.845 -1.295
H -0.727 -2.519 -1.110
H 1.081 0.486 -1.121
H 0.223 2.689 -1.891
H -1.873 3.573 -0.898
H -2.290 0.281 1.518

Bonds of each atom but hydrogen, with their lengths:
C1: P2 1.839, H10 1.089, H11 1.091, H12 1.088
P2: C1 1.839, C3 1.838, C4 1.831
C3: P2 1.838, H13 1.089, H14 1.091, H15 1.088
C4: P2 1.831, C5 1.396, C9 1.395
C5: C4 1.396, C6 1.386, H16 1.082
C6: C5 1.386, C7 1.392, H17 1.081
C7: C6 1.392, N8 1.333, H18 1.082
N8: C7 1.333, C9 1.337
C9: C4 1.395, N8 1.337, H19 1.084

Aromatic bonds: C4:C5, C4:C9, C5:C6, C6:C7, C7:N8, N8:C9

SMILES: CP(C)c1cccnc1